**Geometry, calculated (isolated molecules, Å, at the energy minimum)**

19
C6H8F2O3
H 3.23 -1.33 -1.84
H -1.72 0.65 1.75
C 1.84 -1.07 -0.63
C -1.22 2.27 0.51
H 0.71 -2.82 -0.19
F -2.50 2.45 0.11
C -1.30 -0.11 -0.18
O 2.51 -1.86 -1.48
F -0.42 2.56 -0.55
C 0.65 -1.75 -0.00
C -0.63 -1.19 -0.58
H -1.02 -1.73 -1.43
H -0.99 2.97 1.31
O 2.16 0.08 -0.43
H 0.70 -1.56 1.07
H 0.94 0.75 0.83
H -2.21 0.14 -0.73
C -1.00 0.83 0.95
O 0.27 0.72 1.53
SMILES: O=C(O)C/C=C\[C@@H](O)C(F)F

17
C5H8O3S
C -0.31 -0.53 2.38
H 0.94 0.69 -2.98
O 0.20 -0.66 3.63
H -1.25 -0.20 -3.36
H -0.54 -0.53 4.24
H 1.56 -0.02 1.54
H -1.50 2.01 -1.30
H 1.45 1.07 -0.59
O -0.72 -0.48 -2.61
S -0.72 2.21 -2.38
H 1.17 -1.72 1.48
C 0.22 -0.55 -0.05
O -1.47 -0.30 2.18
C 0.75 -0.72 1.33
C 0.67 0.38 -0.89
H -0.57 -1.22 -0.37
C 0.12 0.59 -2.26
SMILES: O=C(O)C/C=C/[C@@H](O)S